Proton affinities of CCC(=O)C=CCC(F)(F)F (computed, gas phase, 298.15 K, ±2 kJ/mol):

ion formed: atom | proton affinity (kJ/mol)
CCC(=[OH+])C=CCC(F)(F)F: O | 837.6